# Bond lengths and angles (calculated, gas phase, atoms numbered as in the SMILES, hydrogens last)

## O=C(N[C@]12C[C@@]1(B(O)O)CCCCCN2)c1cn[nH]c1

bond	length (Å)
O1=C2	1.225
C2-N3	1.357
N3-C4	1.442
C4-C5	1.488
C5-C6	1.538
C6-B7	1.563
B7-O8	1.372
B7-O9	1.365
C6-C10	1.521
C10-C11	1.529
C11-C12	1.528
C12-C13	1.534
C13-C14	1.521
C14-N15	1.461
C2-C16	1.475
C16:C17	1.414
C17:N18	1.326
N18:N19	1.347
N19:C20	1.345
C6-C4	1.521
C20:C16	1.379
N15-C4	1.427

angle	value (degrees)
O1-C2-N3	123.0
O1-C2-C16	121.7
N3-C2-C16	115.3
C2-N3-C4	120.5
N3-C4-C5	116.9
N3-C4-C6	117.3
N3-C4-N15	116.0
C5-C4-C6	61.5
C5-C4-N15	117.1
C6-C4-N15	117.1
C4-C5-C6	60.3
C5-C6-B7	116.9
C5-C6-C10	114.0
C5-C6-C4	58.2

## O=C(N[C@]12CC[C@H](NO)C[C@H]1c1nnsc1NCO2)c1ncon1

bond	length (Å)
O1=C2	1.215
C2-N3	1.351
N3-C4	1.458
C4-C5	1.525
C5-C6	1.524
C6-C7	1.519
C7-N8	1.462
N8-O9	1.444
C7-C10	1.528
C10-C11	1.535
C11-C12	1.512
C12:N13	1.366
N13:N14	1.283
N14:S15	1.696
S15:C16	1.701
C16-N17	1.380
N17-C18	1.444
C18-O19	1.413
C2-C20	1.502
C20:N21	1.373
N21:C22	1.289
C22:O23	1.338
O23:N24	1.389
C11-C4	1.546
C16:C12	1.384
N24:C20	1.305
O19-C4	1.424

angle	value (degrees)
O1-C2-N3	126.3
O1-C2-C20	120.6
N3-C2-C20	113.1
C2-N3-C4	125.7
N3-C4-C5	107.0
N3-C4-C11	110.2
N3-C4-O19	109.6
C5-C4-C11	110.5
C5-C4-O19	105.1
C11-C4-O19	114.2
C4-C5-C6	113.0
C5-C6-C7	110.6
C6-C7-N8	110.2
C6-C7-C10	111.2

## O=C(N[C@]12CC[C@@H](NO)C[C@H]1c1nnsc1NCO2)c1ncon1

bond	length (Å)
O1=C2	1.211
C2-N3	1.358
N3-C4	1.449
C4-C5	1.526
C5-C6	1.523
C6-C7	1.521
C7-N8	1.460
N8-O9	1.440
C7-C10	1.525
C10-C11	1.532
C11-C12	1.500
C12:N13	1.363
N13:N14	1.284
N14:S15	1.698
S15:C16	1.702
C16-N17	1.381
N17-C18	1.458
C18-O19	1.395
C2-C20	1.501
C20:N21	1.379
N21:C22	1.290
C22:O23	1.331
O23:N24	1.396
C11-C4	1.538
C16:C12	1.380
N24:C20	1.303
O19-C4	1.428

angle	value (degrees)
O1-C2-N3	126.4
O1-C2-C20	122.1
N3-C2-C20	111.5
C2-N3-C4	125.0
N3-C4-C5	111.3
N3-C4-C11	107.5
N3-C4-O19	112.0
C5-C4-C11	109.9
C5-C4-O19	104.7
C11-C4-O19	111.5
C4-C5-C6	111.9
C5-C6-C7	110.9
C6-C7-N8	107.8
C6-C7-C10	110.7

## O=C(N[C@]12CC[C@@H](NO)C[C@@H]1c1nnsc1NCO2)c1ncon1

bond	length (Å)
O1=C2	1.210
C2-N3	1.358
N3-C4	1.450
C4-C5	1.525
C5-C6	1.522
C6-C7	1.523
C7-N8	1.465
N8-O9	1.438
C7-C10	1.521
C10-C11	1.532
C11-C12	1.508
C12:N13	1.364
N13:N14	1.284
N14:S15	1.698
S15:C16	1.701
C16-N17	1.379
N17-C18	1.458
C18-O19	1.393
C2-C20	1.503
C20:N21	1.374
N21:C22	1.290
C22:O23	1.337
O23:N24	1.389
C11-C4	1.541
C16:C12	1.382
N24:C20	1.305
O19-C4	1.428

angle	value (degrees)
O1-C2-N3	126.4
O1-C2-C20	120.9
N3-C2-C20	112.7
C2-N3-C4	125.6
N3-C4-C5	112.4
N3-C4-C11	107.7
N3-C4-O19	112.1
C5-C4-C11	110.0
C5-C4-O19	103.2
C11-C4-O19	111.4
C4-C5-C6	112.3
C5-C6-C7	112.0
C6-C7-N8	108.3
C6-C7-C10	110.7

## O=C(N[C@]12CCC[C@@H]1C[C@@H]2OC(F)(F)F)c1ccnnc1

bond	length (Å)
O1=C2	1.217
C2-N3	1.358
N3-C4	1.458
C4-C5	1.516
C5-C6	1.573
C6-C7	1.574
C7-C8	1.517
C8-C9	1.551
C9-C10	1.554
C10-O11	1.419
O11-C12	1.343
C12-F13	1.331
C12-F14	1.342
C12-F15	1.319
C2-C16	1.500
C16:C17	1.379
C17:C18	1.391
C18:N19	1.333
N19:N20	1.331
N20:C21	1.331
C8-C4	1.520
C21:C16	1.396
C10-C4	1.557

angle	value (degrees)
O1-C2-N3	123.6
O1-C2-C16	120.8
N3-C2-C16	115.6
C2-N3-C4	120.9
N3-C4-C5	109.3
N3-C4-C8	109.9
N3-C4-C10	108.6
C5-C4-C8	102.0
C5-C4-C10	135.9
C8-C4-C10	85.4
C4-C5-C6	100.4
C5-C6-C7	108.7
C6-C7-C8	99.5
C7-C8-C9	142.2

## O=C(N[C@]12CCC[C@H]1CCN2)c1ccccc1

bond	length (Å)
O1=C2	1.224
C2-N3	1.355
N3-C4	1.469
C4-C5	1.531
C5-C6	1.526
C6-C7	1.531
C7-C8	1.536
C8-C9	1.539
C9-C10	1.523
C10-N11	1.456
C2-C12	1.498
C12:C13	1.394
C13:C14	1.388
C14:C15	1.392
C15:C16	1.390
C16:C17	1.390
C8-C4	1.558
C17:C12	1.395
N11-C4	1.449

angle	value (degrees)
O1-C2-N3	122.5
O1-C2-C12	121.3
N3-C2-C12	116.2
C2-N3-C4	122.2
N3-C4-C5	113.5
N3-C4-C8	109.8
N3-C4-N11	112.3
C5-C4-C8	106.1
C5-C4-N11	111.0
C8-C4-N11	103.4
C4-C5-C6	102.9
C5-C6-C7	102.7
C6-C7-C8	104.4
C7-C8-C9	115.2